Calculated deprotonation enthalpies (gas phase, 298.15 K, ±0.5 kcal/mol)

CC(N)(C#N)C(F)(F)F

ion formed: atom, deprotonation enthalpy (kcal/mol)
CC([NH-])(C#N)C(F)(F)F: N, 364.5

CC(N)(C#N)C(N)=O

CC(N)(C#N)C([NH-])=O: N, 345.4
CC([NH-])(C#N)C(N)=O: N, 363.6

CC(N)(C#N)C1CC1

CC([NH-])(C#N)C1CC1: N, 376.2

CC(N)(C#N)C1CCC1

CC([NH-])(C#N)C1CCC1: N, 376.8